Calculated bond dissociation enthalpies (gas phase, 298.15 K, some bonds left out, ±2 kJ/mol)

CCOc1cc(NC#N)c(C(=O)OC(=O)Nc2cc[nH]c2)nn1:

bond	radicals formed	bond dissociation enthalpy (kJ/mol)
C-H	CCOc1cc(NC#N)c(C(=O)OC(=O)Nc2[c][nH]cc2)nn1 + [H]	510.5
C-H	CCOc1cc(NC#N)c(C(=O)OC(=O)Nc2c[c][nH]c2)nn1 + [H]	503.2
C-H	CCOc1cc(NC#N)c(C(=O)OC(=O)Nc2[c]c[nH]c2)nn1 + [H]	503.0
C-N	CCOc1cc(NC#N)c(C(=O)OC([NH])=O)nn1 + [c]1cc[nH]c1	493.3
C-H	CCOc1[c]c(NC#N)c(C(=O)OC(=O)Nc2cc[nH]c2)nn1 + [H]	487.1
C-N	CCOc1cc([NH])c(C(=O)OC(=O)Nc2cc[nH]c2)nn1 + [C]#N	458.8
C-O	CC[O] + N#CNc1c[c]nnc1C(=O)OC(=O)Nc1cc[nH]c1	453.0
C-C	CCOc1cc(NC#N)[c]nn1 + O=[C]OC(=O)Nc1cc[nH]c1	429.2
C-N	CCOc1c[c]c(C(=O)OC(=O)Nc2cc[nH]c2)nn1 + N#C[NH]	412.3
C-H	C[CH]Oc1cc(NC#N)c(C(=O)OC(=O)Nc2cc[nH]c2)nn1 + [H]	410.4
N-H	CCOc1cc([N]C#N)c(C(=O)OC(=O)Nc2cc[nH]c2)nn1 + [H]	408.7
C-O	CCOc1cc(NC#N)c(C([O])=O)nn1 + O=[C]Nc1cc[nH]c1	394.4
N-H	CCOc1cc(NC#N)c(C(=O)OC(=O)NC2=C[N]C=C2)nn1 + [H]	386.0
N-H	CCOc1cc(NC#N)c(C(=O)OC(=O)[N]c2cc[nH]c2)nn1 + [H]	380.8
C-C	[CH3] + [CH2]Oc1cc(NC#N)c(C(=O)OC(=O)Nc2cc[nH]c2)nn1	380.5
C-N	CCOc1cc(NC#N)c(C(=O)O[C]=O)nn1 + [NH]c1cc[nH]c1	380.1
C-O	[CH2]C + N#CNc1cc([O])nnc1C(=O)OC(=O)Nc1cc[nH]c1	342.9

CCC(C)(C)C[N+](=O)[O-]:

bond	radicals formed	bond dissociation enthalpy (kJ/mol)
C-H	[CH2]C(C)(CC)C[N+](=O)[O-] + [H]	429.6
C-H	[CH2]CC(C)(C)C[N+](=O)[O-] + [H]	421.3
C-H	C[CH]C(C)(C)C[N+](=O)[O-] + [H]	414.0
C-H	CCC(C)(C)[CH][N+](=O)[O-] + [H]	409.6
C-C	[CH3] + [CH2]C(C)(C)C[N+](=O)[O-]	376.1
C-C	CC[C](C)C + [CH2][N+](=O)[O-]	368.8
C-C	CC[C](C)C[N+](=O)[O-] + [CH3]	359.7
C-C	[CH2]C + C[C](C)C[N+](=O)[O-]	353.8
C-N	[CH2]C(C)(C)CC + O=[N+][O-]	264.2

N#CC1CCCC(C2CC2)C1:

bond	radicals formed	bond dissociation enthalpy (kJ/mol)
C-C	[C]#N + [CH]1CCCC(C2CC2)C1	505.5
C-H	N#CC1CCCC(C2[CH]C2)C1 + [H]	456.6
C-H	N#CC1CCCC([C]2CC2)C1 + [H]	446.0
C-H	N#CC1[CH]C(C2CC2)CCC1 + [H]	421.5
C-H	N#CC1[CH]CCC(C2CC2)C1 + [H]	420.4
C-H	N#CC1CC[CH]C(C2CC2)C1 + [H]	416.3
C-H	N#CC1C[CH]CC(C2CC2)C1 + [H]	415.5
C-C	N#CC1C[CH]CCC1 + [CH]1CC1	413.1
C-H	N#CC1CCC[C](C2CC2)C1 + [H]	403.6
C-H	N#C[C]1CCCC(C2CC2)C1 + [H]	378.5

O=[N+]([O-])c1ccc(CCC(Br)C2CC2)cc1:

bond	radicals formed	bond dissociation enthalpy (kJ/mol)
C-H	O=[N+]([O-])c1[c]cc(CCC(Br)C2CC2)cc1 + [H]	482.6
C-H	O=[N+]([O-])c1c[c]c(CCC(Br)C2CC2)cc1 + [H]	473.4
C-H	O=[N+]([O-])c1ccc(CCC(Br)C2[CH]C2)cc1 + [H]	457.8
C-C	O=[N+]([O-])c1cc[c]cc1 + [CH2]CC(Br)C1CC1	441.1
C-H	O=[N+]([O-])c1ccc(CCC(Br)[C]2CC2)cc1 + [H]	438.6
C-C	O=[N+]([O-])c1ccc(CC[CH]Br)cc1 + [CH]1CC1	417.5
C-H	O=[N+]([O-])c1ccc(C[CH]C(Br)C2CC2)cc1 + [H]	405.6
C-H	O=[N+]([O-])c1ccc(CC[C](Br)C2CC2)cc1 + [H]	399.1
C-C	[CH2]Cc1ccc([N+](=O)[O-])cc1 + Br[CH]C1CC1	373.5
C-H	O=[N+]([O-])c1ccc([CH]CC(Br)C2CC2)cc1 + [H]	370.3
C-C	[CH2]c1ccc([N+](=O)[O-])cc1 + [CH2]C(Br)C1CC1	320.9
C-N	O=[N+][O-] + BrC(CCc1cc[c]cc1)C1CC1	315.5
C-Br	O=[N+]([O-])c1ccc(CC[CH]C2CC2)cc1 + [Br]	295.7

N#Cc1cccnn1:

bond	radicals formed	bond dissociation enthalpy (kJ/mol)
C-C	[C]#N + [c]1cccnn1	524.8
C-H	N#Cc1[c]ccnn1 + [H]	471.8
C-H	N#Cc1c[c]cnn1 + [H]	469.9
C-H	N#Cc1cc[c]nn1 + [H]	460.0